Isomers (computed, isolated molecules, 298.15 K, ±0.011 eV)

C5H8ClN:

{"isomer": "C=CC[C@H]1C[N@@]1Cl", "relative_enthalpy_ev": 0.025}
{"isomer": "C=CC[C@H]1C[N@]1Cl", "relative_enthalpy_ev": 0.000}

C13H20F4N2O5:

{"isomer": "CC(=O)N1[C@H](C)OC[C@H](N)[C@H]1O[C@@H](C)C(=O)C[C@@](O)(F)C(F)(F)F", "relative_enthalpy_ev": 0.395}
{"isomer": "CC(=O)N1[C@H](C)OC[C@@H](N)[C@H]1O[C@H](C)C(=O)C[C@@](O)(F)C(F)(F)F", "relative_enthalpy_ev": 0.276}
{"isomer": "CC(=O)N1[C@H](C)OC[C@H](N)[C@H]1O[C@H](C)C(=O)C[C@@](O)(F)C(F)(F)F", "relative_enthalpy_ev": 0.192}
{"isomer": "CC(=O)N1[C@@H](C)OC[C@H](N)[C@H]1O[C@H](C)C(=O)C[C@@](O)(F)C(F)(F)F", "relative_enthalpy_ev": 0.000}